Acidities, calculated (gas phase, 298.15 K, from a machine-learned potential, ±0.5 kcal/mol):

CCc1n[nH]c2c1C(CCCC1NCCS1)CO2:

ion formed	atom	deprotonation enthalpy (kcal/mol)
CCc1n[n-]c2c1C(CCCC1NCCS1)CO2	N	348.7

CCc1n[nH]cc1C=O:

ion formed	atom	deprotonation enthalpy (kcal/mol)
CCc1n[n-]cc1C=O	N	338.4

CCc1nc(C=O)n[nH]1:

ion formed	atom	deprotonation enthalpy (kcal/mol)
CCc1nc(C=O)n[n-]1	N	331.7